# Conformers (calculated, isolated molecules, atoms numbered as in the SMILES, hydrogens last, from a machine-learned potential, ±0.4 kJ/mol)

## COc1cc(C(=O)O)on1

| conformer | shape | relative energy (kJ/mol) |
| --- | --- | --- |
| 1 | C1-O2-C3-C4 179°; C4-C5-C6-O7 -179°; C5-C6-O8-H15 -180° | 0.00 |
| 2 | C1-O2-C3-C4 179°; C4-C5-C6-O7 0°; C5-C6-O8-H15 0° | 4.39 |
| 3 | C1-O2-C3-C4 0°; C4-C5-C6-O7 1°; C5-C6-O8-H15 -180° | 13.97 |
| 4 | C1-O2-C3-C4 1°; C4-C5-C6-O7 -180°; C5-C6-O8-H15 -180° | 16.24 |
| 5 | C1-O2-C3-C4 0°; C4-C5-C6-O7 0°; C5-C6-O8-H15 0° | 19.26 |

## CN(C)COC(=O)CCN

| conformer | shape | relative energy (kJ/mol) |
| --- | --- | --- |
| 1 | C1-N2-C4-O5 65°; N2-C4-O5-C6 179°; C4-O5-C6-O7 0°; O5-C6-C8-C9 -178°; C6-C8-C9-N10 66° | 0.00 |
| 2 | C1-N2-C4-O5 64°; N2-C4-O5-C6 -179°; C4-O5-C6-O7 -1°; O5-C6-C8-C9 173°; C6-C8-C9-N10 176° | 7.44 |
| 3 | C1-N2-C4-O5 -65°; N2-C4-O5-C6 180°; C4-O5-C6-O7 0°; O5-C6-C8-C9 180°; C6-C8-C9-N10 180° | 9.31 |
| 4 | C1-N2-C4-O5 64°; N2-C4-O5-C6 178°; C4-O5-C6-O7 1°; O5-C6-C8-C9 79°; C6-C8-C9-N10 180° | 9.76 |